Proton affinities of CC(C)c1cc(S)[nH]n1, computed (isolated molecules, 298.15 K, ±0.5 kcal/mol):

ion formed: atom; proton affinity (kcal/mol)
CC(C)c1cc(S)[nH][nH+]1: N; 219.6
CC(C)c1cc([SH2+])[nH]n1: S; 179.5